Geometry and vibrations of CS(=O)(=O)c1cc(C(=O)O)cc(F)n1, C7H6FNO4S (calculated, gas phase, Å, at the energy minimum):

Frequencies (harmonic, cm-1): 32, 47, 97, 114, 160, 186, 201, 231, 263, 286, 293, 349, 388, 427, 479, 501, 541, 567, 590, 623, 647, 661, 740, 776, 788, 870, 928, 936, 959, 979, 994, 1009, 1110, 1171, 1189, 1208, 1278, 1326, 1350, 1384, 1400, 1448, 1456, 1464, 1474, 1614, 1652, 1812, 3065, 3171, 3187, 3234, 3241, 3773
Zero-point energy: 350.9 kJ/mol
Entropy at 298.15 K (vibrations below 60 cm^-1 counted as 60): 470.0 J/(mol K)
Rotational constants (GHz): 0.928, 0.424, 0.310

20
CS(=O)(=O)c1cc(C(=O)O)cc(F)n1
H -1.8308 4.0068 -0.8756
O 0.0509 -1.6923 2.7881
S 0.8999 -0.8077 2.0530
C -0.3610 0.7709 0.1984
H 2.8443 -1.9400 2.5413
C -0.5831 -1.3393 -1.4798
O 1.2587 0.4700 2.5923
H 2.9961 -1.0264 1.0112
C -1.0181 0.9395 -1.0226
O -2.1583 2.4234 -2.4947
H -1.6330 -0.0321 -2.8439
C -1.1379 -0.1324 -1.8907
O -1.4258 3.2047 -0.5220
C 2.3614 -1.6804 1.6020
N 0.0266 -1.5453 -0.3416
C 0.1246 -0.4925 0.4745
H -0.2269 1.5783 0.9004
F -0.6653 -2.3815 -2.2966
H 2.0768 -2.5716 1.0518
C -1.5990 2.2481 -1.4454